Calculated tautomeric equilibria (isolated molecules, 298.15 K, ±1.5 to 3 kJ/mol)

tautomer A: tautomer B, ΔH (A to B) (kJ/mol), ΔG (A to B) (kJ/mol)
C=CC=C(O)OC=C: C=CCC(=O)OC=C, -91.0, -90.5
C=CCCC(=C(O)O)c1ccc(C(F)(F)F)cc1: C=CCCC(C(=O)O)c1ccc(C(F)(F)F)cc1, -90.2, -89.1